**Bond lengths and angles, calculated (gas phase, atoms numbered as in the SMILES, hydrogens last)**

**CN(CF)C(=O)CO**

| bond | length (Å) |
| --- | --- |
| C1-N2 | 1.457 |
| N2-C3 | 1.413 |
| C3-F4 | 1.393 |
| N2-C5 | 1.368 |
| C5=O6 | 1.218 |
| C5-C7 | 1.523 |
| C7-O8 | 1.396 |
| C1-H9 | 1.087 |
| C1-H10 | 1.084 |
| C1-H11 | 1.089 |
| C3-H12 | 1.087 |
| C3-H13 | 1.085 |
| C7-H14 | 1.093 |
| C7-H15 | 1.094 |
| O8-H16 | 0.968 |

| angle | value (degrees) |
| --- | --- |
| C1-N2-C3 | 118.1 |
| C1-N2-C5 | 117.8 |
| C3-N2-C5 | 121.5 |
| N2-C3-F4 | 111.4 |
| N2-C5-O6 | 122.0 |
| N2-C5-C7 | 118.7 |
| O6-C5-C7 | 119.3 |
| C5-C7-O8 | 109.5 |

**CO[C@H]1[C@H](S(N)(=O)=O)NC[C@@]2(N(C)c3cncc(Cl)n3)NC[C@]12Cl**

| bond | length (Å) |
| --- | --- |
| C1-O2 | 1.412 |
| O2-C3 | 1.396 |
| C3-C4 | 1.555 |
| C4-S5 | 1.804 |
| S5-N6 | 1.630 |
| S5=O7 | 1.421 |
| S5=O8 | 1.433 |
| C4-N9 | 1.465 |
| N9-C10 | 1.473 |
| C10-C11 | 1.526 |
| C11-N12 | 1.492 |
| N12-C13 | 1.461 |
| N12-C14 | 1.374 |
| C14:C15 | 1.415 |
| C15:N16 | 1.323 |
| N16:C17 | 1.335 |
| C17:C18 | 1.386 |
| C18-Cl19 | 1.728 |
| C18:N20 | 1.320 |
| C11-N21 | 1.472 |
| N21-C22 | 1.492 |
| C22-C23 | 1.548 |
| C23-Cl24 | 1.812 |
| C23-C3 | 1.528 |
| C23-C11 | 1.556 |
| N20:C14 | 1.339 |
| C1-H25 | 1.094 |
| C1-H26 | 1.094 |
| C1-H27 | 1.085 |
| C3-H28 | 1.090 |
| C4-H29 | 1.090 |
| N6-H30 | 1.010 |
| N6-H31 | 1.012 |
| N9-H32 | 1.015 |
| C10-H33 | 1.084 |
| C10-H34 | 1.085 |
| C13-H35 | 1.088 |
| C13-H36 | 1.092 |
| C13-H37 | 1.083 |
| C15-H38 | 1.080 |
| C17-H39 | 1.079 |
| N21-H40 | 1.011 |
| C22-H41 | 1.086 |
| C22-H42 | 1.091 |

| angle | value (degrees) |
| --- | --- |
| C1-O2-C3 | 112.4 |
| O2-C3-C4 | 107.2 |
| O2-C3-C23 | 114.6 |
| C4-C3-C23 | 104.8 |
| C3-C4-S5 | 109.4 |
| C3-C4-N9 | 118.1 |
| S5-C4-N9 | 104.1 |
| C4-S5-N6 | 105.2 |
| C4-S5-O7 | 110.5 |
| C4-S5-O8 | 104.7 |
| N6-S5-O7 | 107.0 |
| N6-S5-O8 | 107.2 |
| O7-S5-O8 | 121.1 |
| C4-N9-C10 | 118.0 |

**CN1[C@H](F)C[C@H](Cl)[C@@]1(S)S(=O)(=O)c1nnsn1**

| bond | length (Å) |
| --- | --- |
| C1-N2 | 1.452 |
| N2-C3 | 1.416 |
| C3-F4 | 1.403 |
| C3-C5 | 1.511 |
| C5-C6 | 1.525 |
| C6-Cl7 | 1.785 |
| C6-C8 | 1.550 |
| C8-S9 | 1.816 |
| C8-S10 | 1.846 |
| S10=O11 | 1.428 |
| S10=O12 | 1.430 |
| S10-C13 | 1.790 |
| C13:N14 | 1.365 |
| N14:N15 | 1.295 |
| N15:S16 | 1.656 |
| S16:N17 | 1.615 |
| C8-N2 | 1.435 |
| N17:C13 | 1.314 |
| C1-H18 | 1.090 |
| C1-H19 | 1.088 |
| C1-H20 | 1.086 |
| C3-H21 | 1.088 |
| C5-H22 | 1.085 |
| C5-H23 | 1.089 |
| C6-H24 | 1.084 |
| S9-H25 | 1.342 |

| angle | value (degrees) |
| --- | --- |
| C1-N2-C3 | 118.4 |
| C1-N2-C8 | 121.6 |
| C3-N2-C8 | 112.1 |
| N2-C3-F4 | 111.4 |
| N2-C3-C5 | 104.3 |
| F4-C3-C5 | 110.0 |
| C3-C5-C6 | 103.7 |
| C5-C6-Cl7 | 111.2 |
| C5-C6-C8 | 103.3 |
| Cl7-C6-C8 | 111.8 |
| C6-C8-S9 | 112.9 |
| C6-C8-S10 | 108.1 |
| C6-C8-N2 | 105.2 |
| S9-C8-S10 | 107.9 |

**CN1[C@H](F)C[C@@H](Cl)[C@]1(S)S(=O)(=O)c1nnsn1**

| bond | length (Å) |
| --- | --- |
| C1-N2 | 1.452 |
| N2-C3 | 1.413 |
| C3-F4 | 1.412 |
| C3-C5 | 1.510 |
| C5-C6 | 1.520 |
| C6-Cl7 | 1.766 |
| C6-C8 | 1.548 |
| C8-S9 | 1.821 |
| C8-S10 | 1.839 |
| S10=O11 | 1.428 |
| S10=O12 | 1.424 |
| S10-C13 | 1.791 |
| C13:N14 | 1.366 |
| N14:N15 | 1.293 |
| N15:S16 | 1.656 |
| S16:N17 | 1.615 |
| C8-N2 | 1.431 |
| N17:C13 | 1.316 |
| C1-H18 | 1.086 |
| C1-H19 | 1.093 |
| C1-H20 | 1.087 |
| C3-H21 | 1.088 |
| C5-H22 | 1.085 |
| C5-H23 | 1.090 |
| C6-H24 | 1.088 |
| S9-H25 | 1.340 |

| angle | value (degrees) |
| --- | --- |
| C1-N2-C3 | 120.1 |
| C1-N2-C8 | 122.7 |
| C3-N2-C8 | 113.2 |
| N2-C3-F4 | 110.1 |
| N2-C3-C5 | 105.5 |
| F4-C3-C5 | 109.1 |
| C3-C5-C6 | 102.3 |
| C5-C6-Cl7 | 112.9 |
| C5-C6-C8 | 102.8 |
| Cl7-C6-C8 | 115.1 |
| C6-C8-S9 | 111.8 |
| C6-C8-S10 | 109.8 |
| C6-C8-N2 | 102.9 |
| S9-C8-S10 | 106.6 |

**CN(C)[C@H](C=O)CCCO**

| bond | length (Å) |
| --- | --- |
| C1-N2 | 1.461 |
| N2-C3 | 1.459 |
| N2-C4 | 1.465 |
| C4-C5 | 1.517 |
| C5=O6 | 1.206 |
| C4-C7 | 1.538 |
| C7-C8 | 1.532 |
| C8-C9 | 1.523 |
| C9-O10 | 1.411 |
| C1-H11 | 1.088 |
| C1-H12 | 1.098 |
| C1-H13 | 1.088 |
| C3-H14 | 1.099 |
| C3-H15 | 1.088 |
| C3-H16 | 1.086 |
| C4-H17 | 1.100 |
| C5-H18 | 1.104 |
| C7-H19 | 1.091 |
| C7-H20 | 1.091 |
| C8-H21 | 1.092 |
| C8-H22 | 1.093 |
| C9-H23 | 1.089 |
| C9-H24 | 1.098 |
| O10-H25 | 0.975 |

| angle | value (degrees) |
| --- | --- |
| C1-N2-C3 | 108.7 |
| C1-N2-C4 | 109.6 |
| C3-N2-C4 | 112.1 |
| N2-C4-C5 | 109.5 |
| N2-C4-C7 | 114.9 |
| C5-C4-C7 | 107.4 |
| C4-C5-O6 | 122.7 |
| C4-C7-C8 | 118.0 |
| C7-C8-C9 | 116.9 |
| C8-C9-O10 | 113.9 |

**COC(=O)C[C@H](C)[C@H]1CC[C@@H]2SCC[C@H](B(O)O)C[C@H]2C1**

| bond | length (Å) |
| --- | --- |
| C1-O2 | 1.431 |
| O2-C3 | 1.344 |
| C3=O4 | 1.207 |
| C3-C5 | 1.502 |
| C5-C6 | 1.537 |
| C6-C7 | 1.526 |
| C6-C8 | 1.540 |
| C8-C9 | 1.527 |
| C9-C10 | 1.524 |
| C10-C11 | 1.528 |
| C11-S12 | 1.817 |
| S12-C13 | 1.807 |
| C13-C14 | 1.522 |
| C14-C15 | 1.547 |
| C15-B16 | 1.597 |
| B16-O17 | 1.355 |
| B16-O18 | 1.370 |
| C15-C19 | 1.547 |
| C19-C20 | 1.535 |
| C20-C21 | 1.534 |
| C21-C8 | 1.527 |
| C20-C11 | 1.530 |
| C1-H22 | 1.084 |
| C1-H23 | 1.087 |
| C1-H24 | 1.088 |
| C5-H25 | 1.091 |
| C5-H26 | 1.088 |
| C6-H27 | 1.093 |
| C7-H28 | 1.089 |
| C7-H29 | 1.091 |
| C7-H30 | 1.090 |
| C8-H31 | 1.098 |
| C9-H32 | 1.093 |
| C9-H33 | 1.092 |
| C10-H34 | 1.095 |
| C10-H35 | 1.091 |
| C11-H36 | 1.096 |
| C13-H37 | 1.090 |
| C13-H38 | 1.090 |
| C14-H39 | 1.094 |
| C14-H40 | 1.092 |
| C15-H41 | 1.096 |
| O17-H42 | 0.968 |
| O18-H43 | 0.956 |
| C19-H44 | 1.096 |
| C19-H45 | 1.093 |
| C20-H46 | 1.096 |
| C21-H47 | 1.095 |
| C21-H48 | 1.093 |

| angle | value (degrees) |
| --- | --- |
| C1-O2-C3 | 114.5 |
| O2-C3-O4 | 123.1 |
| O2-C3-C5 | 111.3 |
| O4-C3-C5 | 125.7 |
| C3-C5-C6 | 114.7 |
| C5-C6-C7 | 108.3 |
| C5-C6-C8 | 114.7 |
| C7-C6-C8 | 110.9 |
| C6-C8-C9 | 113.6 |
| C6-C8-C21 | 113.8 |
| C9-C8-C21 | 109.6 |
| C8-C9-C10 | 110.7 |
| C9-C10-C11 | 111.1 |
| C10-C11-S12 | 106.7 |